Calculated positions (Å) and forces (eV/Å, ±0.009), distorted molecules. Atoms in the order of the SMILES, hydrogens last

## c1ccc(Oc2ccc(C3CC3)[nH]2)cc1

Energy above the relaxed shape: 11.292 eV

atom x y z Fx Fy Fz
C1 -0.817 1.188 4.027 -1.902 4.266 5.262
C2 -1.214 -0.060 4.329 2.155 -0.628 -2.125
C3 -0.956 -0.963 3.367 -2.979 -6.614 -3.858
C4 -0.962 -0.725 1.895 1.432 18.559 18.403
O5 -0.980 -1.606 1.195 -0.671 -14.227 -7.683
C6 -0.770 -1.274 0.005 1.389 3.045 -13.355
C7 -1.595 -0.817 -1.132 -2.680 -2.408 6.079
C8 -0.966 -0.554 -2.229 2.592 1.313 -8.256
C9 0.385 -0.778 -2.121 -12.129 -2.494 11.294
C10 1.419 -0.396 -2.615 18.079 0.926 -12.871
C11 2.452 0.709 -2.631 -2.389 1.608 2.268
C12 1.617 0.699 -3.866 3.622 -4.817 5.856
N13 0.459 -1.013 -0.665 2.794 -2.139 2.525
C14 -0.787 0.770 1.735 -0.480 -2.307 -5.108
C15 -0.751 1.671 2.796 0.833 0.846 -2.922
H16 -0.941 1.958 4.896 0.594 -1.270 -1.601
H17 -1.326 -0.376 5.270 -0.699 -0.976 3.434
H18 -1.273 -2.218 3.503 1.144 3.575 0.134
H19 -2.609 -0.861 -1.257 -2.694 -0.135 0.894
H20 -1.325 -0.269 -3.357 0.222 -0.677 3.271
H21 2.193 -1.310 -3.083 -2.140 1.413 1.129
H22 3.498 0.657 -2.755 0.874 -1.027 0.229
H23 2.151 1.327 -1.785 0.362 0.971 -0.552
H24 2.165 0.466 -4.649 1.533 -1.237 -3.853
H25 0.897 1.277 -3.783 -6.502 5.507 -0.417
H26 1.428 -1.146 -0.196 -2.346 0.215 -1.125
H27 -0.770 1.096 0.560 0.024 -0.328 3.185
H28 -0.629 2.761 2.648 -0.039 -0.959 -0.235

## CC(C)(C)CCl

Energy above the relaxed shape: 1.138 eV

atom x y z Fx Fy Fz
C1 -0.599 -0.848 -1.154 -1.167 -3.325 3.163
C2 0.031 -0.090 -0.016 0.599 3.302 0.681
C3 0.932 -0.825 0.985 -6.405 -3.570 -0.729
C4 0.941 0.994 -0.667 0.891 1.437 -0.384
C5 -1.040 0.758 0.752 -0.284 0.158 -1.572
Cl6 -2.236 -0.263 1.578 -0.057 -0.003 0.297
H7 0.142 -1.343 -1.724 0.660 -0.231 -0.923
H8 -1.249 -1.719 -0.695 1.126 1.494 -0.839
H9 -1.286 -0.278 -1.702 -0.574 1.023 -0.991
H10 1.316 -0.284 1.745 1.243 2.031 2.149
H11 0.177 -1.668 1.473 2.057 1.892 -0.874
H12 1.606 -1.353 0.439 2.363 -1.489 -1.248
H13 0.384 1.675 -1.375 0.334 -0.869 0.564
H14 1.393 1.743 0.100 -0.516 -1.532 -1.088
H15 1.773 0.506 -1.281 -0.991 0.687 0.984
H16 -0.593 1.464 1.447 0.094 -0.326 0.290
H17 -1.638 1.383 0.033 0.624 -0.682 0.520

## CC(=O)O[C@@H]1C[C@@H]1/C=C/c1ccc(F)cc1

Energy above the relaxed shape: 2.197 eV

atom x y z Fx Fy Fz
C1 -2.726 -0.962 -0.687 -3.607 -0.147 0.472
C2 -2.358 0.395 -1.127 1.448 -4.538 -1.063
O3 -2.672 1.348 -0.556 -0.531 3.864 0.743
O4 -1.460 0.253 -2.205 -2.423 -1.614 1.971
C5 -0.988 1.405 -2.575 2.377 6.286 -4.467
C6 0.442 1.337 -3.183 -1.081 -1.139 2.676
C7 0.183 2.084 -1.801 -0.451 -0.667 -3.140
C8 0.440 1.440 -0.563 -0.362 2.393 3.564
C9 0.986 0.268 -0.312 0.943 -1.655 -3.612
C10 1.124 -0.420 0.890 -0.879 0.870 5.441
C11 0.434 -0.025 2.112 -0.788 -1.587 1.497
C12 0.547 -0.703 3.400 1.207 1.569 -3.241
C13 1.570 -1.666 3.466 -3.429 1.704 3.027
F14 1.627 -2.226 4.709 0.919 -0.453 -0.827
C15 2.280 -1.992 2.407 2.232 -1.853 -1.792
C16 2.071 -1.353 1.157 1.869 -2.403 -1.184
H17 -3.054 -1.610 -1.500 0.073 0.152 -0.018
H18 -3.574 -0.869 0.078 1.124 -0.126 -1.203
H19 -1.955 -1.441 -0.192 1.859 -0.771 0.837
H20 -1.680 2.187 -3.149 1.084 -1.941 1.503
H21 0.830 0.290 -3.142 -0.151 1.211 0.057
H22 0.789 1.928 -3.990 -0.151 0.472 -0.616
H23 0.250 3.186 -1.875 -0.258 -0.907 0.216
H24 0.084 2.103 0.338 0.650 -1.492 -1.516
H25 1.410 -0.359 -1.175 -0.659 1.189 0.955
H26 -0.379 0.669 2.069 -0.160 0.554 -0.229
H27 0.044 -0.367 4.300 -0.146 -0.130 -0.365
H28 2.991 -2.833 2.551 -0.335 0.833 -0.557
H29 2.674 -1.729 0.293 -0.373 0.327 0.871

## C#CC/C=C/C=C/OC(C)=O

Energy above the relaxed shape: 5.627 eV

atom x y z Fx Fy Fz
C1 -0.318 4.568 -0.376 -19.426 9.471 0.673
C2 0.647 4.108 -0.434 21.790 -11.549 -0.892
C3 2.099 3.213 -0.504 -3.708 0.897 4.047
C4 1.887 1.663 -0.309 6.501 4.693 -1.481
C5 0.788 1.125 -0.101 -6.632 -4.520 1.437
C6 0.573 -0.360 0.048 11.748 2.598 -2.024
C7 -0.453 -0.964 0.190 -14.283 -4.931 1.471
O8 -0.623 -2.456 0.330 2.722 2.400 -1.054
C9 -1.777 -3.045 0.360 -7.597 4.478 2.887
C10 -1.634 -4.519 0.585 1.929 3.676 0.873
O11 -2.960 -2.322 0.568 6.329 -4.145 -1.749
H12 -1.297 5.046 -0.425 1.027 -0.470 0.236
H13 2.753 3.604 0.370 -1.003 -0.537 -1.703
H14 2.470 3.466 -1.429 1.220 0.335 -1.926
H15 2.855 1.123 -0.360 -0.849 0.157 -0.035
H16 -0.158 1.656 0.018 0.392 0.297 -0.218
H17 1.496 -1.113 -0.124 -1.587 2.058 0.636
H18 -1.586 -0.502 0.197 3.047 -1.194 0.235
H19 -2.500 -5.015 0.613 -3.285 -1.559 1.022
H20 -1.168 -4.848 -0.244 2.042 -1.409 -2.776
H21 -0.918 -4.537 1.400 -0.379 -0.750 0.343

## O=C(S)CC(=O)Oc1ccccc1

Energy above the relaxed shape: 0.804 eV

atom x y z Fx Fy Fz
O1 -1.945 -1.298 1.931 -0.333 0.462 0.169
C2 -2.770 -0.458 1.658 0.523 -0.015 -1.681
S3 -4.169 -0.035 2.596 -0.198 -0.245 1.015
C4 -2.758 0.299 0.290 -0.089 -0.442 0.635
C5 -1.448 -0.014 -0.421 -2.337 2.305 2.115
O6 -1.352 -0.730 -1.328 0.636 -2.424 -2.636
O7 -0.507 0.751 0.109 2.419 -0.094 -0.132
C8 0.826 0.409 -0.364 -1.924 1.447 0.553
C9 1.469 1.341 -1.160 -0.809 -1.516 1.158
C10 2.736 1.034 -1.518 4.067 1.246 -1.953
C11 3.463 -0.107 -1.136 -5.229 -0.973 2.446
C12 2.689 -1.056 -0.297 2.404 1.470 -1.186
C13 1.380 -0.743 0.104 2.296 -0.550 -1.203
H14 -3.834 -0.865 3.619 -0.229 0.297 -0.323
H15 -2.898 1.371 0.425 0.281 0.014 0.254
H16 -3.619 -0.017 -0.305 0.239 -0.328 0.048
H17 1.008 2.248 -1.411 -0.563 0.932 -0.397
H18 3.316 1.806 -2.141 -0.986 -1.168 0.921
H19 4.461 -0.263 -1.334 1.851 -0.285 -0.623
H20 3.261 -1.942 0.054 -0.940 0.581 -0.158
H21 0.874 -1.453 0.671 -1.078 -0.714 0.977

## CSSCCF

Energy above the relaxed shape: 0.171 eV

atom x y z Fx Fy Fz
C1 1.033 -1.014 -2.097 0.212 2.709 -0.360
S2 -0.597 -0.333 -1.709 -0.202 -0.620 0.935
S3 -0.914 -1.201 0.175 0.037 0.320 -0.852
C4 -0.117 -0.006 1.282 -0.434 -0.701 0.395
C5 -0.955 1.225 1.376 1.212 1.409 0.606
F6 -0.282 2.169 2.215 -0.296 -0.611 -0.220
H7 1.755 -0.590 -1.385 -0.132 -0.417 -0.305
H8 1.034 -2.053 -2.130 -0.013 -1.683 0.026
H9 1.239 -0.580 -3.097 0.084 -0.389 0.482
H10 -0.082 -0.536 2.254 0.185 0.353 -0.458
H11 0.876 0.212 0.916 0.232 0.043 0.101
H12 -1.009 1.744 0.432 -0.347 -0.165 -0.407
H13 -1.913 1.069 1.825 -0.539 -0.246 0.056

## CC(=O)CCC(C)(C)C

Energy above the relaxed shape: 0.325 eV

atom x y z Fx Fy Fz
C1 -3.354 0.207 -1.725 0.599 -0.254 -0.838
C2 -2.442 0.610 -0.582 0.889 -1.267 -1.345
O3 -2.799 1.322 0.308 -0.301 0.634 0.745
C4 -1.012 -0.001 -0.660 -0.686 1.967 1.856
C5 -0.192 0.452 0.556 0.435 -0.487 -0.332
C6 1.255 -0.121 0.613 -1.194 0.577 -0.072
C7 2.030 0.308 -0.611 -1.087 1.448 -1.177
C8 1.219 -1.642 0.692 0.587 -0.144 -0.892
C9 1.904 0.463 1.865 0.224 -1.975 -0.286
H10 -3.429 -0.901 -1.794 -0.103 0.676 0.243
H11 -4.323 0.680 -1.611 -0.074 -0.124 -0.063
H12 -2.886 0.504 -2.703 -0.419 -0.083 0.879
H13 -0.536 0.346 -1.558 0.088 -0.203 -0.653
H14 -1.121 -1.049 -0.609 -0.091 -1.287 -0.501
H15 -0.706 0.200 1.477 -0.199 -0.299 0.129
H16 -0.153 1.530 0.578 0.156 0.463 -0.156
H17 2.078 1.430 -0.732 -0.276 -1.039 0.197
H18 1.653 -0.112 -1.569 -0.025 0.232 0.644
H19 3.023 -0.003 -0.548 1.789 -0.625 0.218
H20 0.645 -1.979 1.542 -0.109 -0.178 0.272
H21 2.252 -2.021 0.751 -0.331 0.013 0.224
H22 0.804 -2.088 -0.233 0.056 0.258 0.503
H23 2.932 0.101 1.905 0.100 -0.024 0.264
H24 1.937 1.509 1.841 -0.127 1.567 -0.002
H25 1.362 0.107 2.740 0.098 0.152 0.143

## C#CCCN(C)[N+](=O)[O-]

Energy above the relaxed shape: 0.232 eV

atom x y z Fx Fy Fz
C1 -1.243 0.206 -2.507 -0.025 0.023 -0.002
C2 -1.094 -0.488 -1.532 0.533 -0.729 0.432
C3 -0.848 -1.360 -0.346 -4.549 3.404 0.549
C4 -0.673 -0.468 0.923 0.501 -0.588 -0.353
N5 0.554 0.307 0.896 0.035 0.060 0.084
C6 0.651 1.616 0.274 -0.019 0.009 0.007
N7 1.718 -0.390 0.993 0.000 0.078 0.024
O8 2.751 0.224 0.761 -0.002 0.004 -0.015
O9 1.644 -1.567 1.327 -0.018 -0.050 0.002
H10 -1.374 0.803 -3.375 -0.035 0.017 0.028
H11 -1.806 -1.913 -0.175 0.895 0.082 -0.160
H12 -0.079 -1.992 -0.471 2.705 -2.187 -0.433
H13 -0.642 -1.121 1.789 0.008 0.034 0.081
H14 -1.477 0.253 1.057 -0.042 -0.152 -0.242
H15 1.274 2.268 0.879 0.011 0.003 0.007
H16 -0.357 2.014 0.220 0.012 -0.006 -0.004
H17 1.068 1.552 -0.729 -0.004 -0.003 -0.006